## Geometry (calculated, gas phase, Å, at the energy minimum)

### O=C=C(CS)Oc1ccccc1, C9H8O2S

20
O=C=C(CS)Oc1ccccc1
S -3.223 1.532 0.983
C 1.424 -2.258 0.986
C 0.198 -1.892 0.449
H -0.662 -2.543 0.506
C 0.071 -0.658 -0.181
C 2.374 -0.174 0.266
H 3.217 0.498 0.188
C -1.539 1.224 -2.332
C -1.430 0.936 -1.046
H -0.878 2.002 0.713
C 2.517 -1.400 0.900
O -1.181 -0.382 -0.697
O -1.646 1.503 -3.457
H 3.469 -1.687 1.321
H 1.524 -3.217 1.475
H -2.816 0.319 1.371
H 1.044 1.156 -0.787
H -1.894 2.909 -0.403
C 1.151 0.207 -0.282
C -1.721 1.924 0.027

Rotational constants (GHz): 1.226, 0.501, 0.415

### O=C=C(Cc1ccc(C(F)(F)F)cc1)[N+](=O)[O-], C10H6F3NO3

23
O=C=C(Cc1ccc(C(F)(F)F)cc1)[N+](=O)[O-]
O 1.290 -2.800 -3.553
H 0.229 2.958 0.546
H 1.462 -2.194 -0.883
H 1.946 -0.791 -1.821
O -0.785 -2.478 -4.139
H 0.128 -1.946 1.152
C -1.242 -0.996 -2.125
F -1.767 1.688 3.645
C 0.212 1.886 0.677
C -0.757 2.233 2.960
N 0.180 -2.316 -3.393
F 0.223 2.479 3.841
O -2.293 -0.549 -1.993
H 1.067 1.473 -1.244
C -0.009 -1.493 -2.241
C 0.152 -0.873 1.019
C 0.679 1.048 -0.327
F -1.175 3.416 2.501
C -0.316 -0.042 2.028
C 0.656 -0.336 -0.164
H -0.707 -0.462 2.943
C -0.288 1.336 1.852
C 1.114 -1.240 -1.279

Rotational constants (GHz): 1.350, 0.191, 0.184

### O=C=C(Cc1ccc(Cl)cc1)c1ccncc1, C14H10ClNO

27
O=C=C(Cc1ccc(Cl)cc1)c1ccncc1
C 2.784 -1.310 -0.324
N 3.737 0.736 -1.155
C 3.754 -0.593 -1.003
C 0.707 -2.635 1.141
H 2.874 -2.387 -0.248
C -2.980 1.867 0.090
O 0.756 -3.787 1.274
C -1.455 0.062 0.631
C -0.518 -0.591 1.624
C -3.225 1.277 -1.142
H -1.896 1.715 1.926
H -0.130 0.172 2.302
C 1.705 -0.631 0.253
C -2.095 1.254 0.967
H -2.799 -0.350 -2.468
H -1.083 -1.289 2.244
C 1.679 0.754 0.096
C 2.705 1.376 -0.606
H -3.470 2.793 0.351
Cl -4.316 2.038 -2.249
C -1.717 -0.509 -0.612
H 0.872 1.351 0.497
H 2.690 2.451 -0.733
C -2.600 0.091 -1.502
H 4.592 -1.111 -1.451
H -1.216 -1.424 -0.897
C 0.646 -1.322 0.995

Rotational constants (GHz): 0.678, 0.229, 0.195

### O=C=C(Cc1ccc(F)cc1)[C@H]1CO1, C11H9FO2

23
O=C=C(Cc1ccc(F)cc1)[C@H]1CO1
H -2.565 -1.524 -2.565
C -1.623 0.667 0.472
H 3.774 -0.190 1.682
H 0.830 1.705 -1.526
C 2.771 0.154 -0.871
C -0.733 0.572 -0.595
C 2.811 -0.539 2.034
C 1.632 -0.326 1.198
C -3.142 -0.789 -0.644
C 0.597 1.281 -0.549
C -1.076 -0.225 -1.687
H -3.536 0.053 1.278
F -4.312 -1.449 -0.672
H 2.829 -1.371 2.726
C -2.284 -0.909 -1.724
H 0.783 -0.989 1.330
O 1.878 0.493 2.352
H 0.544 2.109 0.160
O 3.705 -0.027 -1.543
H -0.390 -0.314 -2.520
H -1.366 1.279 1.327
C 1.713 0.353 -0.116
C -2.837 -0.014 0.457

Rotational constants (GHz): 1.327, 0.360, 0.313